# Bonds broken and formed, calculated (isolated molecules, 298.15 K, bond dissociation enthalpies in kJ/mol, ±1.9 kJ/mol)

Clc1ccsn1 + hydrogen peroxide, OO -> water, O + Oc1cc(Cl)ns1
Broken: H-C in Clc1ccsn1 490.0, O-O in hydrogen peroxide, OO 209.5
Formed: H-O in water, O 496.4, C-O in Oc1cc(Cl)ns1 466.0
ΔH = 699.5 - 962.4 = -262.9 kJ/mol

Clc1cnn[nH]1 + ammonia, N -> Nc1nn[nH]c1Cl + hydrogen, [H][H]
Broken: C-H in Clc1cnn[nH]1 506.1, N-H in ammonia, N 448.6
Formed: C-N in Nc1nn[nH]c1Cl 468.9, H-H in hydrogen, [H][H] 435.4
ΔH = 954.7 - 904.3 = 50.4 kJ/mol

Clc1cnncn1 + hydrogen bromide, Br -> Brc1cnncn1 + hydrogen chloride, Cl
Broken: C-Cl in Clc1cnncn1 377.3, Br-H in hydrogen bromide, Br 364.7
Formed: C-Br in Brc1cnncn1 312.9, Cl-H in hydrogen chloride, Cl 431.1
ΔH = 742.0 - 744.0 = -2.0 kJ/mol

Clc1conc1Cl + ammonia, N -> NCl + Clc1cnoc1
Broken: Cl-C in Clc1conc1Cl 413.3, N-H in ammonia, N 448.6
Formed: Cl-N in NCl 256.4, C-H in Clc1cnoc1 496.1
ΔH = 861.9 - 752.5 = 109.4 kJ/mol

Clc1nc(Br)no1 + chloromethane, CCl -> bromomethane, CBr + Clc1noc(Cl)n1
Broken: Br-C in Clc1nc(Br)no1 350.7, C-Cl in chloromethane, CCl 349.7
Formed: Br-C in bromomethane, CBr 293.5, C-Cl in Clc1noc(Cl)n1 414.1
ΔH = 700.4 - 707.6 = -7.2 kJ/mol